Geometry, calculated (isolated molecules, Å, at the energy minimum):

**O[C@H](/C=C/CF)Oc1ccccc1, C10H11FO2**

24
O[C@H](/C=C/CF)Oc1ccccc1
O -0.866 2.110 -0.521
C -0.179 1.253 0.354
C 1.030 1.925 0.927
C 2.261 1.427 0.881
C 3.457 2.115 1.440
F 3.129 3.341 1.986
O 0.229 0.066 -0.280
C -0.729 -0.880 -0.539
C -0.245 -2.145 -0.866
C -1.132 -3.175 -1.138
C -2.506 -2.953 -1.083
C -2.977 -1.688 -0.764
C -2.099 -0.640 -0.497
H -0.227 2.451 -1.153
H -0.900 1.014 1.138
H 0.842 2.886 1.388
H 2.439 0.462 0.424
H 3.913 1.512 2.228
H 4.204 2.286 0.663
H 0.824 -2.302 -0.894
H -0.749 -4.155 -1.385
H -3.197 -3.757 -1.292
H -4.041 -1.501 -0.729
H -2.481 0.347 -0.291

Rotational constants (GHz): 2.209, 0.327, 0.293

**O[C@H](/C=C\CF)Oc1ccccc1, C10H11FO2**

24
O[C@H](/C=C\CF)Oc1ccccc1
O 0.664 -0.898 1.459
C 0.662 0.290 0.710
C 1.340 1.426 1.421
C 2.615 1.393 1.807
C 3.543 0.244 1.604
F 4.800 0.732 1.268
O -0.639 0.739 0.422
C -1.359 0.056 -0.526
C -2.510 0.700 -0.975
C -3.302 0.100 -1.941
C -2.953 -1.141 -2.468
C -1.808 -1.776 -2.009
C -1.005 -1.191 -1.031
H 0.334 -0.690 2.338
H 1.173 0.034 -0.222
H 0.725 2.294 1.618
H 3.040 2.243 2.326
H 3.216 -0.423 0.809
H 3.656 -0.337 2.520
H -2.757 1.667 -0.564
H -4.192 0.607 -2.287
H -3.570 -1.607 -3.223
H -1.534 -2.745 -2.400
H -0.143 -1.718 -0.655

Rotational constants (GHz): 2.254, 0.317, 0.299

**O[C@H](/C=C/CF)c1ccccc1, C10H11FO**

23
O[C@H](/C=C/CF)c1ccccc1
O -0.553 1.999 -0.850
C 0.050 1.261 0.204
C 1.412 0.820 -0.242
C 1.909 1.054 -1.452
C 3.261 0.612 -1.895
F 3.915 -0.097 -0.902
C -0.805 0.079 0.609
C -1.259 -0.058 1.916
C -2.055 -1.142 2.278
C -2.407 -2.091 1.327
C -1.958 -1.957 0.015
C -1.158 -0.881 -0.341
H -1.472 2.140 -0.614
H 0.171 1.904 1.084
H 1.993 0.274 0.490
H 1.326 1.603 -2.180
H 3.192 -0.036 -2.770
H 3.886 1.470 -2.151
H -0.989 0.686 2.655
H -2.402 -1.239 3.297
H -3.027 -2.932 1.604
H -2.228 -2.696 -0.726
H -0.801 -0.773 -1.357

Rotational constants (GHz): 1.744, 0.460, 0.426

**O[C@H](/C=C/CF)c1cccs1, C8H9FOS**

20
O[C@H](/C=C/CF)c1cccs1
O -0.441 0.947 1.812
C 0.178 0.908 0.534
C -0.889 0.859 -0.517
C -2.189 0.792 -0.250
C -3.247 0.735 -1.296
F -2.705 0.739 -2.569
C 1.135 -0.243 0.414
C 2.502 -0.182 0.386
C 3.112 -1.463 0.305
C 2.189 -2.470 0.276
S 0.587 -1.872 0.338
H 0.238 0.768 2.465
H 0.771 1.818 0.381
H -0.541 0.870 -1.542
H -2.532 0.781 0.776
H -3.843 -0.174 -1.195
H -3.915 1.595 -1.220
H 3.045 0.751 0.417
H 4.177 -1.630 0.270
H 2.367 -3.530 0.217

Rotational constants (GHz): 1.822, 0.506, 0.457

**O[C@H](/C=C\CF)c1cccs1, C8H9FOS**

20
O[C@H](/C=C\CF)c1cccs1
O 0.894 -0.436 -1.725
C -0.097 0.425 -1.193
C 0.441 1.555 -0.356
C 1.648 1.676 0.203
C 2.763 0.678 0.139
F 2.342 -0.570 0.631
C -1.144 -0.333 -0.421
C -1.156 -0.629 0.915
C -2.257 -1.448 1.287
C -3.060 -1.754 0.225
S -2.480 -1.056 -1.224
H 1.206 -0.993 -1.005
H -0.569 0.876 -2.068
H -0.276 2.350 -0.184
H 1.845 2.570 0.780
H 3.105 0.512 -0.879
H 3.595 0.989 0.764
H -0.398 -0.276 1.598
H -2.445 -1.790 2.293
H -3.958 -2.347 0.220

Rotational constants (GHz): 1.992, 0.583, 0.535